## Geometry (calculated, gas phase, Å, at the energy minimum)

### NS(=O)(=O)c1nc2ccccc2cc1/C=N/[C@@H]1CC[C@H]2CNC[C@H]21, C17H20N4O2S

Rotational constants (GHz): 0.364, 0.119, 0.097

44
NS(=O)(=O)c1nc2ccccc2cc1/C=N/[C@@H]1CC[C@H]2CNC[C@H]21 C17H20N4O2S
H -6.53 -1.51 -1.43
C 0.29 -0.52 0.20
C -0.59 -2.21 -1.48
C 2.05 2.38 3.38
H -2.33 -0.02 0.39
O 1.75 -1.60 -2.42
N 0.98 -3.87 -2.98
C -4.53 -1.11 -0.85
C -5.49 -1.76 -1.57
O 1.60 -3.35 -0.66
H -3.54 -3.91 -3.37
C -3.83 -3.13 -2.67
C 3.54 3.68 1.70
N 3.89 2.70 0.66
H 0.57 -3.52 -3.84
C 2.63 2.50 -0.07
H -4.79 -0.33 -0.15
H 4.15 1.83 1.10
H 1.53 4.23 2.37
H 2.99 1.83 3.46
H 2.52 3.34 -0.76
C 1.52 2.52 0.98
C -5.14 -2.78 -2.48
C -0.81 -1.18 -0.53
C -2.12 -0.81 -0.32
H -5.92 -3.29 -3.04
C -3.16 -1.45 -1.03
S 1.09 -2.73 -1.84
H 2.66 1.58 -0.65
H 1.89 2.90 4.32
H -0.05 1.88 3.14
H 1.28 -0.96 0.14
H 0.59 2.96 0.60
C -2.81 -2.47 -1.95
H 0.50 -4.70 -2.65
C 2.11 3.33 2.17
H 3.55 4.67 1.24
N -1.52 -2.83 -2.16
C 1.19 1.13 1.56
H 4.27 3.66 2.50
H 0.94 0.49 3.64
H 2.08 0.49 1.47
C 0.93 1.40 3.03
N 0.06 0.54 0.88

### NS(=O)(=O)c1nc2ccccc2cc1/C=N\[C@@H]1CC[C@@H]2CNC[C@H]21, C17H20N4O2S

Rotational constants (GHz): 0.280, 0.184, 0.144

44
NS(=O)(=O)c1nc2ccccc2cc1/C=N\[C@@H]1CC[C@@H]2CNC[C@H]21 C17H20N4O2S
H 3.44 -3.02 -1.86
H -2.57 3.77 1.49
N 1.03 -2.07 -1.79
H 0.82 -0.81 -4.28
C 0.15 3.99 0.50
C -0.18 -1.97 0.73
S -1.04 -1.09 -3.11
C 1.87 -2.99 1.70
H 0.80 4.66 1.05
O -1.22 0.32 -3.02
C 1.71 -2.51 -0.69
N 0.95 3.11 -0.39
C -1.64 0.87 1.20
C 1.13 -2.49 0.60
C 3.72 -3.48 0.22
H 0.20 -2.36 -4.44
C -0.94 1.92 0.35
H -1.78 3.70 3.07
C -0.18 -1.60 -1.62
C -0.85 -1.49 -0.36
H 1.42 -2.98 2.68
H -1.68 2.35 -0.34
C 3.02 -3.02 -0.86
C 3.14 -3.47 1.51
H -2.17 1.35 3.27
H -2.98 -1.40 -0.88
H -3.46 1.64 2.11
C 0.38 1.74 -0.39
C -1.88 3.19 2.11
O -2.14 -1.99 -3.26
N -2.60 0.09 0.42
H 0.96 3.48 -1.33
H 4.72 -3.87 0.09
H -0.89 0.25 1.68
H 0.16 2.54 2.06
C -2.38 1.73 2.27
C -0.57 2.98 1.37
H 3.71 -3.85 2.35
C -2.23 -0.92 -0.27
H 1.04 1.07 0.17
H -0.65 -1.96 1.71
H 0.27 1.37 -1.40
H -0.58 4.59 -0.06
N -0.02 -1.37 -4.34

### NS(=O)(=O)c1nc[nH]n1, C2H4N4O2S

Rotational constants (GHz): 3.293, 1.100, 0.989

13
NS(=O)(=O)c1nc[nH]n1 C2H4N4O2S
N -2.30 -0.52 -0.53
H 3.20 -0.04 0.53
H -2.15 -1.51 -0.52
O -1.47 1.67 -1.26
S -1.11 0.30 -1.27
H -2.54 -0.13 0.37
N 0.12 0.18 1.17
H 1.69 0.11 2.62
C 0.27 0.14 -0.18
C 1.37 0.11 1.59
N 1.51 0.05 -0.61
O -0.79 -0.40 -2.47
N 2.20 0.03 0.55

### NS(=O)(=O)c1ncc(C(=O)CO[C@@]23OCO[C@H]2CCS3)o1, C10H12N2O7S2

Rotational constants (GHz): 0.433, 0.214, 0.167

33
NS(=O)(=O)c1ncc(C(=O)CO[C@@]23OCO[C@H]2CCS3)o1 C10H12N2O7S2
S 3.01 1.17 -1.65
H 2.91 -0.28 -3.57
N -3.58 0.38 1.28
C 1.17 -0.84 -2.35
O 0.99 -1.54 0.12
O -1.31 3.82 -0.01
H -0.81 -2.35 0.47
C 1.71 -0.96 -0.96
C 1.86 0.45 -0.45
C -1.84 1.69 0.76
H 0.15 -0.46 -2.34
H 1.59 0.90 -3.62
H 2.51 -1.67 1.52
O 0.61 1.08 -0.52
N -1.69 -2.66 0.86
C 2.13 0.20 -2.98
H -3.90 2.34 0.42
O 2.25 0.26 0.87
O -3.42 -2.35 2.57
C 0.56 2.33 0.15
H 1.20 -1.78 -2.91
C -2.45 -0.19 1.57
C 1.68 -1.02 1.25
S -2.17 -1.84 2.16
H 0.98 -0.90 2.06
O -1.04 -1.74 3.03
C -3.19 1.61 0.76
H 1.07 3.11 -0.42
H 2.71 -1.40 -0.99
H 0.99 2.25 1.15
C -0.90 2.72 0.28
H -2.43 -2.84 0.20
O -1.35 0.53 1.29

### NS(=O)(=O)c1ncc(C(=O)OC2CC2)o1, C7H8N2O5S

Rotational constants (GHz): 1.223, 0.264, 0.231

23
NS(=O)(=O)c1ncc(C(=O)OC2CC2)o1 C7H8N2O5S
C 1.76 -1.06 -1.05
O -1.53 0.53 0.51
H 1.15 1.58 -2.62
C 1.15 0.74 -1.95
H -2.48 -0.06 2.82
C -2.67 1.19 1.04
H 4.52 -1.89 -1.45
H -4.14 0.65 2.58
O 0.66 -0.72 -0.37
H -3.06 2.95 2.31
C 0.26 0.45 -0.97
C -2.45 2.07 2.22
O 3.10 -2.33 0.74
H -3.39 1.46 0.29
O -1.29 2.20 -0.99
O 1.71 -3.62 -0.88
C -0.93 1.17 -0.50
N 2.12 -0.25 -2.00
S 2.59 -2.55 -0.57
H -1.43 2.18 2.56
N 3.85 -2.63 -1.58
H 3.58 -2.78 -2.54
C -3.08 0.71 2.38

### NS(=O)(=O)c1ncc([N+](=O)[O-])o1, C3H3N3O5S

Rotational constants (GHz): 2.252, 0.470, 0.422

15
NS(=O)(=O)c1ncc([N+](=O)[O-])o1 C3H3N3O5S
H 1.00 2.64 -0.09
N 2.07 0.94 2.11
O -0.29 -2.56 -1.29
O 2.57 2.05 2.20
C 0.72 1.62 0.07
H -2.76 -0.34 -1.68
N -0.18 0.93 -0.72
O 2.28 -0.02 2.84
O 0.55 -0.44 0.89
S -1.21 -1.63 -0.75
C -0.23 -0.25 -0.19
N -2.07 -1.02 -1.96
O -2.09 -1.94 0.31
H -1.52 -0.75 -2.77
C 1.15 0.77 1.03